## Calculated proton affinities (isolated molecules, 298.15 K, ±0.5 kcal/mol)

### O=C(Nc1ccccn1)C1CCCCC1

{"ion_formed": "O=C(Nc1cccc[nH+]1)C1CCCCC1", "atom": "N", "proton_affinity_kcal_per_mol": 232.0}
{"ion_formed": "[OH+]=C(Nc1ccccn1)C1CCCCC1", "atom": "O", "proton_affinity_kcal_per_mol": 226.9}

### NC(=O)c1ncns1

{"ion_formed": "NC(=O)c1[nH+]cns1", "atom": "N", "proton_affinity_kcal_per_mol": 202.3}
{"ion_formed": "NC(=O)c1nc[nH+]s1", "atom": "N", "proton_affinity_kcal_per_mol": 200.2}
{"ion_formed": "NC(=[OH+])c1ncns1", "atom": "O", "proton_affinity_kcal_per_mol": 199.2}

### NCc1ccc(F)[nH]1

{"ion_formed": "[NH3+]Cc1ccc(F)[nH]1", "atom": "N", "proton_affinity_kcal_per_mol": 215.6}

### C1CC2SC2CN1

{"ion_formed": "C1CC2SC2C[NH2+]1", "atom": "N", "proton_affinity_kcal_per_mol": 225.1}
{"ion_formed": "C1CC2[SH+]C2CN1", "atom": "S", "proton_affinity_kcal_per_mol": 201.2}

### O=C(Cc1ccccc1)C1CCCNCC1

{"ion_formed": "O=C(Cc1ccccc1)C1CCC[NH2+]CC1", "atom": "N", "proton_affinity_kcal_per_mol": 240.9}

### Cc1cc(N(P(C)C)S(=O)(=O)c2snnc2S(N)(=O)=O)sc1Br

{"ion_formed": "Cc1cc(N([PH+](C)C)S(=O)(=O)c2snnc2S(N)(=O)=O)sc1Br", "atom": "P", "proton_affinity_kcal_per_mol": 222.8}
{"ion_formed": "Cc1cc(N(P(C)C)S(=O)(=O)c2sn[nH+]c2S(N)(=O)=O)sc1Br", "atom": "N", "proton_affinity_kcal_per_mol": 209.9}
{"ion_formed": "Cc1cc(N(P(C)C)S(=O)(=O)c2s[nH+]nc2S(N)(=O)=O)sc1Br", "atom": "N", "proton_affinity_kcal_per_mol": 200.0}
{"ion_formed": "Cc1cc(N(P(C)C)S(=O)(=[OH+])c2snnc2S(N)(=O)=O)sc1Br", "atom": "O", "proton_affinity_kcal_per_mol": 195.9}
{"ion_formed": "Cc1cc(N(P(C)C)S(=O)(=O)c2snnc2S(N)(=O)=[OH+])sc1Br", "atom": "O", "proton_affinity_kcal_per_mol": 194.4}

### COC(=O)C(COC(F)(F)F)OC(C)=O

{"ion_formed": "COC(=[OH+])C(COC(F)(F)F)OC(C)=O", "atom": "O", "proton_affinity_kcal_per_mol": 200.6}
{"ion_formed": "COC(=O)C(COC(F)(F)F)OC(C)=[OH+]", "atom": "O", "proton_affinity_kcal_per_mol": 199.2}
{"ion_formed": "COC(=O)C(COC(F)(F)F)[OH+]C(C)=O", "atom": "O", "proton_affinity_kcal_per_mol": 184.1}

### SCCCCCl

{"ion_formed": "[SH2+]CCCCCl", "atom": "S", "proton_affinity_kcal_per_mol": 193.9}

### C=CC(C#CC)OCC=COC

{"ion_formed": "C=CC(C#CC)[OH+]CC=COC", "atom": "O", "proton_affinity_kcal_per_mol": 212.2}

### C=COS(=O)(=O)O

{"ion_formed": "C=COS(=O)(O)=[OH+]", "atom": "O", "proton_affinity_kcal_per_mol": 176.5}
{"ion_formed": "C=C[OH+]S(=O)(=O)O", "atom": "O", "proton_affinity_kcal_per_mol": 162.0}
{"ion_formed": "C=COS(=O)(=O)[OH2+]", "atom": "O", "proton_affinity_kcal_per_mol": 161.0}